Electron affinities of radicals (computed, gas phase, 298.15 K, ±0.4 kcal/mol)

radical: anion, electron affinity (kcal/mol)
[NH]c1c(Br)noc1O: [NH-]c1c(Br)noc1O, 40.2
CC(=O)[C](O)[SiH3]: CC(=O)[C-](O)[SiH3], 43.2
[CH2]C(=O)C(O)[SiH3]: [CH2-]C(=O)C(O)[SiH3], 55.6
Nc1c(Br)noc1[O]: Nc1c(Br)noc1[O-], 56.0
[CH2]C(=O)ON=C[N+](=O)[O-]: [CH2-]C(=O)ON=C[N+](=O)[O-], 62.4
CC(C)[N]C(=O)O: CC(C)[N-]C(=O)O, 64.8
CC(C)NC([O])=O: CC(C)NC(=O)[O-], 76.5